Conformers, computed (isolated molecules, atoms numbered as in the SMILES, hydrogens last, machine-learned potential, ±0.1 kcal/mol)

CC(=O)N[C@@H]1CN(O)CCO1

| conformer | shape | energy above the lowest (kcal/mol) |
| --- | --- | --- |
| 1 | C1-C2-N4-C5 12°; C2-N4-C5-C6 -168°; C6-N7-O8-H19 -124°; N4 on C5 axial; O8 on N7 equatorial | 0.00 |
| 2 | C1-C2-N4-C5 -177°; C2-N4-C5-C6 -89°; C6-N7-O8-H19 118°; N4 on C5 equatorial; O8 on N7 equatorial | 0.44 |
| 3 | C1-C2-N4-C5 17°; C2-N4-C5-C6 -165°; C6-N7-O8-H19 122°; N4 on C5 equatorial; O8 on N7 equatorial | 0.74 |
| 4 | C1-C2-N4-C5 17°; C2-N4-C5-C6 -165°; C6-N7-O8-H19 -121°; N4 on C5 equatorial; O8 on N7 axial | 1.65 |
| 5 | C1-C2-N4-C5 -175°; C2-N4-C5-C6 -83°; C6-N7-O8-H19 -116°; N4 on C5 equatorial; O8 on N7 axial | 1.93 |

CC(=O)N[C@@H]1CN(S)CCO1

| conformer | shape | energy above the lowest (kcal/mol) |
| --- | --- | --- |
| 1 | C1-C2-N4-C5 -175°; C2-N4-C5-C6 -85°; C6-N7-S8-H19 -64°; N4 on C5 equatorial; S8 on N7 equatorial | 0.00 |
| 2 | C1-C2-N4-C5 -176°; C2-N4-C5-C6 -85°; C6-N7-S8-H19 117°; N4 on C5 equatorial; S8 on N7 equatorial | 2.31 |
| 3 | C1-C2-N4-C5 -177°; C2-N4-C5-C6 -84°; C6-N7-S8-H19 116°; N4 on C5 equatorial; S8 on N7 equatorial | 2.49 |
| 4 | C1-C2-N4-C5 18°; C2-N4-C5-C6 -165°; C6-N7-S8-H19 117°; N4 on C5 equatorial; S8 on N7 equatorial | 2.78 |

CC(=O)NN1CCO[C@@H](Br)C1

| conformer | shape | energy above the lowest (kcal/mol) |
| --- | --- | --- |
| 1 | C1-C2-N4-N5 -180°; C2-N4-N5-C6 63°; N4 on N5 equatorial; Br10 on C9 axial | 0.00 |
| 2 | C1-C2-N4-N5 15°; C2-N4-N5-C6 -136°; N4 on N5 equatorial; Br10 on C9 axial | 0.11 |
| 3 | C1-C2-N4-N5 -10°; C2-N4-N5-C6 123°; N4 on N5 axial; Br10 on C9 axial | 2.19 |
| 4 | C1-C2-N4-N5 -176°; C2-N4-N5-C6 79°; N4 on N5 axial; Br10 on C9 axial | 3.01 |
| 5 | C1-C2-N4-N5 1°; C2-N4-N5-C6 117°; N4 on N5 equatorial; Br10 on C9 equatorial | 3.18 |